Enthalpies of homolysis of Nc1cnc(Cc2ccccc2)nc1 (calculated, gas phase, 298.15 K, ±0.03 eV)

bond	radicals formed	enthalpy of homolysis (eV)
C-H	Nc1cnc(Cc2[c]cccc2)nc1 + [H]	4.897
C-H	Nc1cnc(Cc2cc[c]cc2)nc1 + [H]	4.888
C-H	Nc1cnc(Cc2c[c]ccc2)nc1 + [H]	4.873
C-H	Nc1[c]nc(Cc2ccccc2)nc1 + [H]	4.575
C-N	[NH2] + [c]1cnc(Cc2ccccc2)nc1	4.546
C-C	[CH2]c1ncc(N)cn1 + [c]1ccccc1	3.981
N-H	[NH]c1cnc(Cc2ccccc2)nc1 + [H]	3.958
C-C	Nc1cn[c]nc1 + [CH2]c1ccccc1	3.924
C-H	Nc1cnc([CH]c2ccccc2)nc1 + [H]	3.545